## Effects of one substituent (calculated, gas phase, 298.15 K, ±2 kJ/mol)

### Bond dissociation enthalpy

substituent	molecule	product	bond dissociation enthalpy (kJ/mol)
isopropyl	CC(C)CC(=O)N(C)CC(F)(F)F	CC(C)CC(=O)N(C)[CH]C(F)(F)F + [H]	398.8
benzyl	CN(CC(F)(F)F)C(=O)CCc1ccccc1	CN([CH]C(F)(F)F)C(=O)CCc1ccccc1 + [H]	399.0
bromo	CN(CC(F)(F)F)C(=O)CBr	CN([CH]C(F)(F)F)C(=O)CBr + [H]	399.4
carbamoyl	CN(CC(F)(F)F)C(=O)CC(N)=O	CN([CH]C(F)(F)F)C(=O)CC(N)=O + [H]	400.2
trifluoromethyl	CN(CC(F)(F)F)C(=O)CC(F)(F)F	CN([CH]C(F)(F)F)C(=O)CC(F)(F)F + [H]	400.9

substituent	molecule	product	bond dissociation enthalpy (kJ/mol)
benzyl	O=C(O)CCCCCCc1ccccc1	O=C(O)[CH]CCCCCc1ccccc1 + [H]	393.3
acetoxy	CC(=O)OCCCCCC(=O)O	CC(=O)OCCCC[CH]C(=O)O + [H]	393.8
methylthio	CSCCCCCC(=O)O	CSCCCC[CH]C(=O)O + [H]	393.8
methoxycarbonyl	COC(=O)CCCCCC(=O)O	COC(=O)CCCC[CH]C(=O)O + [H]	394.1
methylsulfonyl	CS(=O)(=O)CCCCCC(=O)O	CS(=O)(=O)CCCC[CH]C(=O)O + [H]	395.1

### Proton affinity

substituent	molecule	product	proton affinity (kJ/mol)
chloro	O=[N+]([O-])c1nc(Cl)c[nH]1	O=[N+]([O-])c1[nH]cc(Cl)[nH+]1	847.2
methoxycarbonyl	COC(=O)c1c[nH]c([N+](=O)[O-])n1	COC(=O)c1c[nH]c([N+](=O)[O-])[nH+]1	873.1
methoxy	COc1c[nH]c([N+](=O)[O-])n1	COc1c[nH]c([N+](=O)[O-])[nH+]1	877.3
hydroxymethyl	O=[N+]([O-])c1nc(CO)c[nH]1	O=[N+]([O-])c1[nH]cc(CO)[nH+]1	891.4
benzyl	O=[N+]([O-])c1nc(Cc2ccccc2)c[nH]1	O=[N+]([O-])c1[nH]cc(Cc2ccccc2)[nH+]1	903.4